Computed bond lengths and angles (gas phase, atoms numbered as in the SMILES, hydrogens last)

**C#C/C=C/N(C)CC(C)(C)C**

bond    length (Å)
C1#C2   1.210
C2-C3   1.420
C3=C4   1.355
C4-N5   1.359
N5-C6   1.442
N5-C7   1.447
C7-C8   1.538
C8-C9   1.527
C8-C10  1.526
C8-C11  1.526

angle       value (degrees)
C1-C2-C3    179.1
C2-C3-C4    120.9
C3-C4-N5    126.3
C4-N5-C6    118.9
C4-N5-C7    120.2
C6-N5-C7    120.7
N5-C7-C8    116.5
C7-C8-C9    107.1
C7-C8-C10   110.8
C7-C8-C11   110.3
C9-C8-C10   109.5
C9-C8-C11   109.6
C10-C8-C11  109.5

**C#Cc1ccc(C#C)nn1**

bond    length (Å)
C1#C2   1.206
C2-C3   1.431
C3:C4   1.399
C4:C5   1.372
C5:C6   1.399
C6-C7   1.431
C7#C8   1.206
C6:N9   1.341
N9:N10  1.323
N10:C3  1.341

angle      value (degrees)
C1-C2-C3   178.1
C2-C3-C4   120.6
C2-C3-N10  116.4
C4-C3-N10  123.0
C3-C4-C5   117.3
C4-C5-C6   117.3
C5-C6-C7   120.6
C5-C6-N9   123.0
C7-C6-N9   116.4
C6-C7-C8   178.1
C6-N9-N10  119.8
N9-N10-C3  119.8

**Cc1oc(C#N)cc1N**

bond   length (Å)
C1-C2  1.480
C2:O3  1.368
O3:C4  1.356
C4-C5  1.416
C5#N6  1.159
C4:C7  1.360
C7:C8  1.427
C8-N9  1.401
C8:C2  1.364

angle     value (degrees)
C1-C2-O3  116.7
C1-C2-C8  133.3
O3-C2-C8  110.0
C2-O3-C4  106.7
O3-C4-C5  117.8
O3-C4-C7  111.0
C5-C4-C7  131.2
C4-C5-N6  178.6
C4-C7-C8  105.8
C7-C8-N9  125.3
C7-C8-C2  106.5
N9-C8-C2  128.0

**CC[C@@H]1CCC[C@@H](OC(C)=O)C1**

bond    length (Å)
C1-C2   1.523
C2-C3   1.526
C3-C4   1.527
C4-C5   1.524
C5-C6   1.525
C6-C7   1.516
C7-O8   1.450
O8-C9   1.344
C9-C10  1.501
C9=O11  1.205
C7-C12  1.521
C12-C3  1.528

angle       value (degrees)
C1-C2-C3    114.2
C2-C3-C4    110.9
C2-C3-C12   111.9
C4-C3-C12   109.9
C3-C4-C5    111.9
C4-C5-C6    110.8
C5-C6-C7    111.7
C6-C7-O8    106.2
C6-C7-C12   112.1
O8-C7-C12   109.8
C7-O8-C9    116.3
O8-C9-C10   110.7
O8-C9-O11   124.1
C10-C9-O11  125.2